**Bond strengths (calculated, gas phase, 298.15 K, some bonds left out, from a machine-learned potential, ±0.02 eV)**

Cn1ncnc1C(N)=O:

| bond | radicals formed | bond dissociation enthalpy (eV) |
| --- | --- | --- |
| C-N | [CH3] + NC(=O)C1=NC=N[N]1 | 4.370 |
| C-C | Cn1[c]ncn1 + N[C]=O | 4.783 |
| C-N | Cn1ncnc1[C]=O + [NH2] | 4.583 |
| C-H | [CH2]n1ncnc1C(N)=O + [H] | 4.132 |
| C-H | Cn1n[c]nc1C(N)=O + [H] | 5.158 |

CC([SiH3])C(=O)O:

| bond | radicals formed | bond dissociation enthalpy (eV) |
| --- | --- | --- |
| C-C | [CH3] + O=C(O)[CH][SiH3] | 3.637 |
| C-Si | C[CH]C(=O)O + [SiH3] | 3.387 |
| C-C | C[CH][SiH3] + O=[C]O | 3.890 |
| C-O | CC([SiH3])[C]=O + [OH] | 4.717 |
| C-H | [CH2]C([SiH3])C(=O)O + [H] | 4.314 |
| C-H | C[C]([SiH3])C(=O)O + [H] | 3.981 |
| Si-H | CC([SiH2])C(=O)O + [H] | 4.023 |
| O-H | CC([SiH3])C([O])=O + [H] | 4.746 |